Acidities (calculated, gas phase, 298.15 K, from a machine-learned potential, ±2 kJ/mol)

CC(C)CC(=O)CCl

{"ion_formed": "CC(C)CC(=O)[CH-]Cl", "atom": "C", "deprotonation_enthalpy_kj_per_mol": 1484.9}
{"ion_formed": "CC(C)[CH-]C(=O)CCl", "atom": "C", "deprotonation_enthalpy_kj_per_mol": 1489.2}

FC(F)c1n[nH]nc1S

{"ion_formed": "FC(F)c1n[nH]nc1[S-]", "atom": "S", "deprotonation_enthalpy_kj_per_mol": 1376.5}
{"ion_formed": "FC(F)c1n[n-]nc1S", "atom": "N", "deprotonation_enthalpy_kj_per_mol": 1378.8}

O=C(Cc1cccs1)NO

{"ion_formed": "O=C(Cc1cccs1)[N-]O", "atom": "N", "deprotonation_enthalpy_kj_per_mol": 1416.1}
{"ion_formed": "O=C([CH-]c1cccs1)NO", "atom": "C", "deprotonation_enthalpy_kj_per_mol": 1456.3}
{"ion_formed": "O=C(Cc1cccs1)N[O-]", "atom": "O", "deprotonation_enthalpy_kj_per_mol": 1458.1}

CC(=O)Oc1ccc2cccc(C(N)=O)c2c1

{"ion_formed": "CC(=O)Oc1ccc2cccc(C([NH-])=O)c2c1", "atom": "N", "deprotonation_enthalpy_kj_per_mol": 1461.5}
{"ion_formed": "[CH2-]C(=O)Oc1ccc2cccc(C(N)=O)c2c1", "atom": "C", "deprotonation_enthalpy_kj_per_mol": 1473.0}

CC#CCC(=O)NC

{"ion_formed": "CC#CCC(=O)[N-]C", "atom": "N", "deprotonation_enthalpy_kj_per_mol": 1510.0}
{"ion_formed": "CC#C[CH-]C(=O)NC", "atom": "C", "deprotonation_enthalpy_kj_per_mol": 1514.8}

NC(O)C(=O)NC[N+](=O)[O-]

{"ion_formed": "NC(O)C(=O)[N-]C[N+](=O)[O-]", "atom": "N", "deprotonation_enthalpy_kj_per_mol": 1412.1}
{"ion_formed": "NC(O)C(=O)N[CH-][N+](=O)[O-]", "atom": "C", "deprotonation_enthalpy_kj_per_mol": 1432.0}
{"ion_formed": "NC([O-])C(=O)NC[N+](=O)[O-]", "atom": "O", "deprotonation_enthalpy_kj_per_mol": 1467.0}
{"ion_formed": "[NH-]C(O)C(=O)NC[N+](=O)[O-]", "atom": "N", "deprotonation_enthalpy_kj_per_mol": 1522.3}
{"ion_formed": "N[C-](O)C(=O)NC[N+](=O)[O-]", "atom": "C", "deprotonation_enthalpy_kj_per_mol": 1523.5}

C=Cc1cccc(C(N)=O)c1-c1ccccc1

{"ion_formed": "C=Cc1cccc(C([NH-])=O)c1-c1ccccc1", "atom": "N", "deprotonation_enthalpy_kj_per_mol": 1484.0}

NC=COc1ccccc1

{"ion_formed": "[NH-]C=COc1ccccc1", "atom": "N", "deprotonation_enthalpy_kj_per_mol": 1543.3}